Molecules in contact (computed, gas phase, best geometry found, against the relaxed molecules far apart, machine-learned potential, ±0.4 kJ/mol)

pair,interaction energy (kJ/mol),closest contact
CC[C@@H](Cl)SC with NC=O (formamide),-25.3,H···O 2.42 Å
F (hydrogen fluoride) with ClCl (chlorine),-7.7,H···Cl 2.39 Å
CN (methylamine) with c1cnc[nH]1,-35.6,N···H 1.96 Å
CC(=S)[C@@H]1CO1 with C=C (ethylene),-12.4,H···H 2.92 Å
COCC(C)=O with OC=O,-43.7,O···H 1.75 Å
CC(C)(C)CF with O=c1cccc[nH]1 (2-pyridone),-26.1,F···H 1.95 Å
Br/C=C/CBr with F (hydrogen fluoride),-21.9,Br···H 2.41 Å
NC(N)=[NH2+] (guanidinium) with N#Cc1ccccc1 (benzonitrile),-96.6,H···N 2.06 Å
COC=O (methyl formate) with CC(N)=O (acetamide),-35.6,O···H 1.97 Å
C#C/C=N/O with c1cc[nH]c1 (pyrrole),-28.7,N···H 2.19 Å
CC (ethane) with CC(C)C (isobutane),-6.6,H···H 2.36 Å
N#CCO[SiH3] with N#Cc1ccccc1 (benzonitrile),-28.0,N···H 2.43 Å